Reaction enthalpies from bond strengths, computed (gas phase, 298.15 K, bond dissociation enthalpies in kJ/mol, ±2 kJ/mol):

CC(C)c1ccncn1 + F → CC(C)c1cc(F)ncn1 + [H][H]
Broken: C-H in CC(C)c1ccncn1 445.8, F-H in F 570.3
Formed: C-F in CC(C)c1cc(F)ncn1 528.5, H-H in [H][H] 435.4
ΔH = 1016.1 - 963.9 = 52.2 kJ/mol

CC(C)c1ncccn1 + ClCl → CC(C)c1nccc(Cl)n1 + Cl
Broken: C-H in CC(C)c1ncccn1 443.2, Cl-Cl in ClCl 242.0
Formed: C-Cl in CC(C)c1nccc(Cl)n1 384.8, H-Cl in Cl 431.1
ΔH = 685.2 - 815.9 = -130.7 kJ/mol